## Calculated enthalpies of homolysis (isolated molecules, 298.15 K, some bonds left out, ±0.02 eV)

### CCC1CCC(C(=O)OC)CC1[N+](=O)[O-]

bond	radicals formed	enthalpy of homolysis (eV)
C-H	[CH2]CC1CCC(C(=O)OC)CC1[N+](=O)[O-] + [H]	4.386
C-O	CCC1CCC([C]=O)CC1[N+](=O)[O-] + C[O]	4.361
C-H	CCC1C[CH]C(C(=O)OC)CC1[N+](=O)[O-] + [H]	4.349
C-H	CCC1CCC(C(=O)OC)[CH]C1[N+](=O)[O-] + [H]	4.338
C-H	[CH2]OC(=O)C1CCC(CC)C([N+](=O)[O-])C1 + [H]	4.322
C-H	CCC1[CH]CC(C(=O)OC)CC1[N+](=O)[O-] + [H]	4.299
C-H	C[CH]C1CCC(C(=O)OC)CC1[N+](=O)[O-] + [H]	4.283
C-H	CCC1CCC(C(=O)OC)C[C]1[N+](=O)[O-] + [H]	4.256
C-H	CC[C]1CCC(C(=O)OC)CC1[N+](=O)[O-] + [H]	4.195
C-C	CCC1CC[CH]CC1[N+](=O)[O-] + CO[C]=O	3.995
C-H	CCC1CC[C](C(=O)OC)CC1[N+](=O)[O-] + [H]	3.966
C-C	[CH3] + [CH2]C1CCC(C(=O)OC)CC1[N+](=O)[O-]	3.897
C-C	[CH2]C + COC(=O)C1CC[CH]C([N+](=O)[O-])C1	3.864
C-O	CCC1CCC(C([O])=O)CC1[N+](=O)[O-] + [CH3]	3.812
C-N	CCC1[CH]CC(C(=O)OC)CC1 + O=[N+][O-]	2.718

### CCC1CCC(C(N)=O)C(C(=O)O)C1

bond	radicals formed	enthalpy of homolysis (eV)
N-H	CCC1CCC(C([NH])=O)C(C(=O)O)C1 + [H]	4.877
O-H	CCC1CCC(C(N)=O)C(C([O])=O)C1 + [H]	4.782
C-O	CCC1CCC(C(N)=O)C([C]=O)C1 + [OH]	4.771
C-H	[CH2]CC1CCC(C(N)=O)C(C(=O)O)C1 + [H]	4.391
C-N	CCC1CCC([C]=O)C(C(=O)O)C1 + [NH2]	4.340
C-H	CCC1[CH]C(C(=O)O)C(C(N)=O)CC1 + [H]	4.326
C-H	CCC1C[CH]C(C(N)=O)C(C(=O)O)C1 + [H]	4.323
C-H	CCC1[CH]CC(C(N)=O)C(C(=O)O)C1 + [H]	4.304
C-H	C[CH]C1CCC(C(N)=O)C(C(=O)O)C1 + [H]	4.280
C-H	CC[C]1CCC(C(N)=O)C(C(=O)O)C1 + [H]	4.255
C-C	CCC1C[CH]C(C(N)=O)CC1 + O=[C]O	4.095
C-H	CCC1CC[C](C(N)=O)C(C(=O)O)C1 + [H]	4.028
C-H	CCC1CCC(C(N)=O)[C](C(=O)O)C1 + [H]	3.926
C-C	[CH3] + [CH2]C1CCC(C(N)=O)C(C(=O)O)C1	3.876
C-C	CCC1CC[CH]C(C(=O)O)C1 + N[C]=O	3.843
C-C	[CH2]C + NC(=O)C1CC[CH]CC1C(=O)O	3.832

### CCC1CCC(C2CC2)C(CC)C1

bond	radicals formed	enthalpy of homolysis (eV)
C-H	CCC1CCC(C2[CH]C2)C(CC)C1 + [H]	4.710
C-H	CCC1CCC([C]2CC2)C(CC)C1 + [H]	4.606
C-H	[CH2]CC1CCC(C2CC2)C(CC)C1 + [H]	4.372
C-H	[CH2]CC1CC(CC)CCC1C1CC1 + [H]	4.366
C-H	CCC1[CH]CC(C2CC2)C(CC)C1 + [H]	4.292
C-H	CCC1C[CH]C(C2CC2)C(CC)C1 + [H]	4.291
C-H	C[CH]C1CCC(C2CC2)C(CC)C1 + [H]	4.278
C-H	CCC1[CH]C(CC)C(C2CC2)CC1 + [H]	4.268
C-H	C[CH]C1CC(CC)CCC1C1CC1 + [H]	4.249
C-H	CC[C]1CC(CC)CCC1C1CC1 + [H]	4.237
C-C	CCC1[CH]CCC(CC)C1 + [CH]1CC1	4.220
C-H	CC[C]1CCC(C2CC2)C(CC)C1 + [H]	4.219
C-H	CCC1CC[C](C2CC2)C(CC)C1 + [H]	4.213
C-C	[CH3] + [CH2]C1CCC(C2CC2)C(CC)C1	3.879
C-C	[CH2]C1CC(CC)CCC1C1CC1 + [CH3]	3.848
C-C	[CH2]C + CCC1C[CH]CCC1C1CC1	3.806
C-C	CCC1C[CH]C(C2CC2)CC1 + [CH2]C	3.764

### CCC1CCC(C=O)C(N(C)C)C1

bond	radicals formed	enthalpy of homolysis (eV)
C-H	[CH2]CC1CCC(C=O)C(N(C)C)C1 + [H]	4.394
C-H	CCC1C[CH]C(C=O)C(N(C)C)C1 + [H]	4.318
C-H	CCC1[CH]CC(C=O)C(N(C)C)C1 + [H]	4.308
C-H	CCC1[CH]C(N(C)C)C(C=O)CC1 + [H]	4.304
C-H	C[CH]C1CCC(C=O)C(N(C)C)C1 + [H]	4.277
C-H	CC[C]1CCC(C=O)C(N(C)C)C1 + [H]	4.235
C-H	CCC1CCC(C=O)[C](N(C)C)C1 + [H]	4.078
C-H	[CH2]N(C)C1CC(CC)CCC1C=O + [H]	3.964
C-H	CCC1CCC([C]=O)C(N(C)C)C1 + [H]	3.878
C-C	[CH3] + [CH2]C1CCC(C=O)C(N(C)C)C1	3.876
C-C	[CH2]C + CN(C)C1C[CH]CCC1C=O	3.869
C-H	CCC1CC[C](C=O)C(N(C)C)C1 + [H]	3.782
C-C	CCC1CC[CH]C(N(C)C)C1 + [CH]=O	3.619
C-N	CCC1C[CH]C(C=O)CC1 + C[N]C	3.427
C-N	CCC1CCC(C=O)C([N]C)C1 + [CH3]	3.323

### CCC1CCC(C=O)CC1Br

bond	radicals formed	enthalpy of homolysis (eV)
C-H	[CH2]CC1CCC(C=O)CC1Br + [H]	4.397
C-H	CCC1[CH]CC(C=O)CC1Br + [H]	4.337
C-H	CCC1C[CH]C(C=O)CC1Br + [H]	4.319
C-H	C[CH]C1CCC(C=O)CC1Br + [H]	4.287
C-H	CCC1CCC(C=O)C[C]1Br + [H]	4.256
C-H	CCC1CCC(C=O)[CH]C1Br + [H]	4.208
C-C	[CH3] + [CH2]C1CCC(C=O)CC1Br	3.918
C-H	CCC1CCC([C]=O)CC1Br + [H]	3.880
C-H	CCC1CC[C](C=O)CC1Br + [H]	3.810
C-C	[CH2]C + O=CC1CC[CH]C(Br)C1	3.700
C-C	CCC1CC[CH]CC1Br + [CH]=O	3.615
C-Br	CCC1[CH]CC(C=O)CC1 + [Br]	3.140